Calculated tautomeric equilibria (isolated molecules, 298.15 K, from a machine-learned potential, ±1.5 kJ/mol)

tautomer A: tautomer B; ΔH (A to B) (kJ/mol); ΔG (A to B) (kJ/mol); B at equilibrium (%)
- OCCc1ccc(S)o1: OCCC1=CCC(=S)O1; 17; 18; <1
- O=CC1CCNC(=O)C1: OC=C1C=C(O)NCC1; 99; 100; <1
- O=CC1CCNC(=O)C1: O=CC1C=C(O)NCC1; 82; 83; <1
- O=CC1CCNC(=O)C1: OC=C1CCN=C(O)C1; 70; 71; <1
- O=CC1CCNC(=O)C1: O=C1CC(=CO)CCN1; 30; 30; <1
- C=CC(C=O)CN: C=CC(=CO)CN; 10; 13; <1
- CC(CC#N)CC=O: CC(C=CO)CC#N; 40; 38; <1
- COC(=S)CC(C)=O: C=C(O)C=C(S)OC; 91; 93; <1
- COC(=S)CC(C)=O: COC(=S)C=C(C)O; -17; -11; 99
- COC(=S)CC(C)=O: C=C(O)CC(=S)OC; 42; 47; <1
- COC(=S)CC(C)=O: COC(S)=CC(C)=O; 23; 25; <1